Vibrations, computed (isolated molecules, harmonic)

FC(F)[C@]1(F)c2nncnc2CC[C@@H]1/N=C/[C@H]1CCCSC1, C14H17F3N4S:

Frequencies (harmonic, cm-1): 19, 24, 33, 57, 72, 78, 92, 135, 161, 179, 190, 202, 226, 253, 278, 291, 312, 323, 342, 356, 379, 398, 400, 435, 466, 494, 497, 514, 556, 574, 585, 607, 635, 690, 699, 771, 798, 801, 816, 841, 866, 876, 883, 944, 951, 954, 975, 986, 1002, 1040, 1066, 1074, 1079, 1091, 1104, 1110, 1112, 1124, 1128, 1137, 1141, 1182, 1203, 1222, 1227, 1238, 1246, 1262, 1272, 1294, 1303, 1313, 1326, 1329, 1345, 1360, 1365, 1380, 1382, 1388, 1398, 1402, 1419, 1446, 1464, 1468, 1471, 1475, 1486, 1497, 1507, 1568, 1588, 1720, 2947, 2990, 3008, 3027, 3032, 3035, 3035, 3064, 3076, 3076, 3083, 3107, 3108, 3112, 3116, 3129, 3209
Zero-point energy: 192.9 kcal/mol
Entropy at 298.15 K (vibrations below 60 cm^-1 counted as 60): 604.2 J/(mol K)
Rotational constants (GHz): 0.688, 0.120, 0.112

CN(CNc1ccccn1)c1n[nH]c([N+](=O)[O-])c1O, C10H12N6O3:

Frequencies (harmonic, cm-1): 31, 52, 64, 81, 88, 105, 139, 179, 200, 224, 226, 263, 305, 314, 323, 347, 375, 405, 415, 438, 459, 485, 517, 541, 615, 632, 641, 682, 704, 734, 749, 770, 784, 794, 834, 842, 868, 911, 946, 986, 1004, 1015, 1033, 1040, 1068, 1120, 1132, 1154, 1170, 1173, 1194, 1248, 1260, 1283, 1305, 1325, 1348, 1365, 1374, 1423, 1428, 1451, 1456, 1476, 1496, 1503, 1508, 1527, 1530, 1552, 1564, 1587, 1630, 1664, 1686, 2999, 3014, 3091, 3126, 3144, 3148, 3182, 3187, 3202, 3226, 3650, 3690
Zero-point energy: 149.8 kcal/mol
Entropy at 298.15 K (vibrations below 60 cm^-1 counted as 60): 543.2 J/(mol K)
Rotational constants (GHz): 0.732, 0.223, 0.180

C=C[C@H](C)O[C@]12CCO[C@@]1(C(C)=O)NC[C@@H](NN)[C@H]2O, C13H23N3O4:

Frequencies (harmonic, cm-1): 44, 58, 66, 80, 103, 118, 130, 154, 157, 172, 186, 189, 209, 236, 247, 248, 256, 272, 282, 307, 311, 329, 363, 380, 393, 414, 442, 443, 458, 511, 564, 594, 610, 618, 636, 682, 700, 732, 737, 784, 818, 853, 872, 898, 903, 925, 950, 968, 977, 992, 1002, 1008, 1029, 1034, 1040, 1054, 1056, 1084, 1096, 1104, 1130, 1133, 1142, 1156, 1167, 1177, 1190, 1195, 1222, 1250, 1258, 1262, 1279, 1311, 1315, 1323, 1341, 1347, 1355, 1373, 1384, 1393, 1397, 1401, 1408, 1416, 1432, 1449, 1464, 1474, 1488, 1491, 1492, 1502, 1504, 1515, 1533, 1670, 1687, 1766, 2966, 3042, 3044, 3049, 3054, 3078, 3089, 3098, 3103, 3123, 3130, 3131, 3132, 3137, 3145, 3150, 3166, 3243, 3448, 3480, 3529, 3580, 3804
Zero-point energy: 232.2 kcal/mol
Entropy at 298.15 K (vibrations below 60 cm^-1 counted as 60): 605.8 J/(mol K)
Rotational constants (GHz): 0.452, 0.335, 0.277

C=C[C@H](C)O[C@@]12CCO[C@]1(C(C)=O)NC[C@@H](NN)[C@H]2O, C13H23N3O4:

Frequencies (harmonic, cm-1): 43, 57, 61, 76, 96, 102, 116, 122, 147, 163, 195, 208, 212, 220, 238, 261, 269, 286, 301, 310, 317, 352, 363, 386, 392, 420, 436, 485, 499, 510, 525, 557, 601, 618, 643, 664, 698, 702, 747, 775, 819, 833, 862, 879, 911, 924, 941, 946, 958, 970, 987, 1009, 1019, 1028, 1036, 1061, 1074, 1083, 1102, 1110, 1122, 1143, 1143, 1159, 1175, 1196, 1208, 1214, 1232, 1245, 1259, 1285, 1288, 1305, 1310, 1313, 1331, 1336, 1350, 1363, 1373, 1386, 1388, 1393, 1398, 1410, 1445, 1462, 1476, 1489, 1491, 1495, 1503, 1511, 1518, 1523, 1544, 1678, 1691, 1769, 3033, 3040, 3042, 3042, 3054, 3066, 3080, 3084, 3090, 3103, 3124, 3134, 3134, 3137, 3148, 3151, 3166, 3232, 3464, 3482, 3574, 3577, 3722
Zero-point energy: 232.0 kcal/mol
Entropy at 298.15 K (vibrations below 60 cm^-1 counted as 60): 609.8 J/(mol K)
Rotational constants (GHz): 0.431, 0.357, 0.282

Oc1cocc1Br, C4H3BrO2:

Frequencies (harmonic, cm-1): 167, 197, 282, 334, 343, 482, 598, 632, 691, 728, 784, 876, 1060, 1085, 1184, 1229, 1273, 1328, 1452, 1564, 1681, 3296, 3305, 3799
Zero-point energy: 40.6 kcal/mol
Entropy at 298.15 K (vibrations below 60 cm^-1 counted as 60): 340.3 J/(mol K)
Rotational constants (GHz): 3.660, 1.236, 0.924